Calculated geometry (isolated molecules, Å, at the energy minimum)

**CO[C@@H]1CCC[C@@H]1CO, C7H14O2**

23
CO[C@@H]1CCC[C@@H]1CO
C 1.397 2.206 -0.240
O 1.019 0.847 -0.289
C -0.396 0.656 -0.277
C -0.965 0.804 1.129
C -0.515 -0.487 1.816
C -0.629 -1.567 0.723
C -0.698 -0.806 -0.621
C 0.169 -1.393 -1.728
O 1.507 -1.628 -1.337
H 1.084 2.681 0.691
H 0.967 2.758 -1.081
H 2.481 2.239 -0.306
H -0.842 1.348 -1.000
H -2.055 0.842 1.058
H -0.637 1.710 1.636
H 0.523 -0.382 2.129
H -1.105 -0.717 2.701
H 0.228 -2.236 0.734
H -1.524 -2.172 0.861
H -1.729 -0.817 -0.988
H -0.233 -2.360 -2.028
H 0.131 -0.734 -2.603
H 1.822 -0.791 -0.981

Rotational constants (GHz): 1.900, 1.650, 1.090

**CO[C@@H]1CCC[C@H]1CO, C7H14O2**

23
CO[C@@H]1CCC[C@H]1CO
C 0.629 -2.253 1.515
O 0.014 -1.665 0.387
C 0.196 -0.262 0.335
C -0.552 0.529 1.409
C -0.756 1.928 0.786
C -0.357 1.791 -0.701
C -0.349 0.290 -0.974
C 0.455 -0.123 -2.189
O 0.372 -1.512 -2.451
H 0.181 -1.893 2.444
H 1.701 -2.036 1.532
H 0.480 -3.326 1.441
H 1.274 -0.044 0.389
H -1.509 0.033 1.578
H -0.023 0.567 2.360
H -0.152 2.682 1.286
H -1.795 2.238 0.883
H -1.025 2.332 -1.368
H 0.649 2.188 -0.859
H -1.375 -0.078 -1.085
H 0.088 0.387 -3.080
H 1.499 0.183 -2.041
H 0.358 -1.956 -1.596

Rotational constants (GHz): 1.778, 1.617, 0.902

**OB(O)[C@@H]1O[C@@H]1C(F)(F)F, C3H4BF3O3**

14
OB(O)[C@@H]1O[C@@H]1C(F)(F)F
O 1.508 1.801 -0.844
B 0.301 1.188 -0.855
O -0.848 1.904 -0.857
C 0.286 -0.387 -0.963
O -1.022 -1.014 -0.813
C -0.019 -1.323 0.125
C -0.262 -0.872 1.537
F 0.865 -0.975 2.246
F -1.182 -1.639 2.127
F -0.681 0.390 1.612
H 1.433 2.757 -0.811
H -1.619 1.331 -0.824
H 0.869 -0.829 -1.764
H 0.370 -2.334 0.084

Rotational constants (GHz): 2.210, 0.949, 0.885

**OB(O)[C@@H]1O[C@H]1C(F)(F)F, C3H4BF3O3**

14
OB(O)[C@@H]1O[C@H]1C(F)(F)F
O -1.180 2.152 -0.697
B -0.521 1.649 0.376
O -0.714 2.145 1.620
C 0.474 0.447 0.180
O 0.682 0.082 -1.219
C -0.034 -0.805 -0.397
C 0.654 -2.109 -0.106
F 0.575 -2.931 -1.155
F 0.060 -2.715 0.927
F 1.940 -1.952 0.191
H -0.877 1.737 -1.510
H -1.345 2.868 1.632
H 1.375 0.359 0.775
H -1.089 -0.927 -0.619

Rotational constants (GHz): 2.781, 0.705, 0.653

**CN(c1ccc(OC(=O)c2ncncn2)cc1)c1cnsc1, C14H11N5O2S**

33
CN(c1ccc(OC(=O)c2ncncn2)cc1)c1cnsc1
C -3.928 -1.268 0.232
N -3.320 0.053 0.201
C -1.907 0.072 0.055
C -1.352 -0.374 -1.147
C 0.022 -0.399 -1.329
C 0.843 0.040 -0.301
O 2.228 0.118 -0.450
C 2.883 -0.997 -0.821
O 2.392 -2.066 -1.037
C 4.367 -0.727 -0.933
N 4.766 0.518 -1.174
C 6.087 0.648 -1.294
N 6.982 -0.329 -1.173
C 6.451 -1.524 -0.920
N 5.153 -1.792 -0.800
C 0.317 0.498 0.893
C -1.061 0.506 1.074
C -3.905 1.000 1.041
C -3.548 2.384 1.041
N -4.234 3.168 1.840
S -5.372 2.281 2.631
C -4.942 0.794 1.919
H -3.815 -1.748 1.211
H -4.988 -1.183 -0.000
H -3.455 -1.897 -0.516
H -2.007 -0.688 -1.947
H 0.448 -0.744 -2.259
H 6.464 1.640 -1.507
H 7.134 -2.354 -0.803
H 0.983 0.837 1.673
H -1.477 0.849 2.011
H -2.762 2.809 0.433
H -5.447 -0.126 2.158

Rotational constants (GHz): 0.957, 0.085, 0.081

**CC(=O)Nc1cc(S(C)(=O)=O)nnc1CC[N+](=O)[O-], C9H12N4O5S**

31
CC(=O)Nc1cc(S(C)(=O)=O)nnc1CC[N+](=O)[O-]
C -1.238 -3.755 -1.328
C -0.408 -2.508 -1.486
O 0.158 -2.201 -2.510
N -0.329 -1.758 -0.324
C 0.276 -0.519 -0.179
C 0.670 0.283 -1.241
C 1.193 1.522 -0.905
S 1.775 2.592 -2.214
C 1.299 4.195 -1.663
O 3.203 2.521 -2.233
O 1.019 2.253 -3.383
N 1.331 2.003 0.322
N 0.979 1.220 1.335
C 0.492 0.001 1.117
C 0.217 -0.760 2.389
C -0.978 -0.227 3.151
N -2.282 -0.521 2.467
O -3.207 0.231 2.692
O -2.351 -1.523 1.758
H -2.203 -3.527 -0.878
H -0.720 -4.462 -0.681
H -1.381 -4.203 -2.305
H -0.904 -2.057 0.449
H 0.562 -0.021 -2.269
H 0.217 4.237 -1.585
H 1.777 4.394 -0.710
H 1.656 4.874 -2.434
H 1.081 -0.615 3.037
H 0.114 -1.829 2.218
H -0.942 0.852 3.264
H -1.074 -0.693 4.129

Rotational constants (GHz): 0.484, 0.224, 0.173